Reaction thermochemistry (calculated, gas phase, 298.15 K, ±0.7 kcal/mol):

| reaction | reaction enthalpy (kcal/mol) |
| --- | --- |
| CC(=O)OCCCCC(C)C + ClCl = CC(C)CCCCOC(=O)CCl + Cl | -23.1 |
| CC(=O)OCCCCC(C)C + C = CCC + CCCCCOC(C)=O | 4.2 |
| CC(=O)OCCCCC(C)C + O = CC(=O)O + CC(C)CCCCO | 4.7 |
| CC(=O)OCCCCC(C)C + C = CC + CCCCCCOC(C)=O | 4.0 |
| CC(=O)OCCCCC(F)(F)F + ClCl = O=C(CCl)OCCCCC(F)(F)F + Cl | -22.7 |
| CC(=O)OCCCCC(F)(F)F + O = CC(=O)O + OCCCCC(F)(F)F | 4.3 |
| CC(=O)OCCCCC(F)(F)F + ClCl = CC(=O)OCC(Cl)CCC(F)(F)F + Cl | -30.3 |
| CC(=O)OCCCCC(F)(F)F + C = CC + O=COCCCCC(F)(F)F | 10.0 |
| CC(=O)OCCCCC=[N+]=[N-] + C = CCCCC=[N+]=[N-] + COC(C)=O | 5.8 |
| CC(=O)OCCCCC=[N+]=[N-] + O = CC(=O)O + [N-]=[N+]=CCCCCO | 5.0 |
| CC(=O)OCCCCC=[N+]=[N-] + O = CC(=O)OCCCCCO + N#N | -58.7 |
| CC(=O)OCCCCC=[N+]=[N-] + ClCl = CC(=O)OCCC(Cl)CC=[N+]=[N-] + Cl | -31.4 |
| CC(=O)OCCCCCN + C = CCCCOC(C)=O + CCN | 2.4 |
| CC(=O)OCCCCCN + O = CC(=O)O + NCCCCCO | 2.9 |
| CC(=O)OCCCCCN + ClCl = CC(=O)OCCCC(Cl)CN + Cl | -32.2 |
| CC(=O)OCCCCCN + ClCl = CC(=O)OCC(Cl)CCCN + Cl | -32.3 |